# Bond strengths, computed (gas phase, 298.15 K, ±1.7 kJ/mol)

## [SiH3]CPCCl

bond: radicals formed | bond dissociation enthalpy (kJ/mol)
C-P: [SiH3]C[PH] + [CH2]Cl | 289.4
C-P: [CH2][SiH3] + [PH]CCl | 307.6
C-Cl: [CH2]PC[SiH3] + [Cl] | 330.0
P-H: [SiH3]C[P]CCl + [H] | 335.1
C-Si: [SiH3] + [CH2]PCCl | 355.2
Si-H: [SiH2]CPCCl + [H] | 385.0
C-H: [SiH3]CP[CH]Cl + [H] | 394.2
C-H: [SiH3][CH]PCCl + [H] | 395.0

## NCC[SiH2]N

C-C: [CH2]N + [CH2][SiH2]N | 338.5
C-N: [NH2] + [CH2]C[SiH2]N | 354.5
C-Si: [CH2]CN + N[SiH2] | 371.1
C-H: N[CH]C[SiH2]N + [H] | 381.2
Si-H: NCC[SiH]N + [H] | 384.4
C-H: NC[CH][SiH2]N + [H] | 411.4
N-H: [NH]CC[SiH2]N + [H] | 418.0
N-Si: NCC[SiH2] + [NH2] | 449.9
N-H: [NH][SiH2]CCN + [H] | 461.4

## ClCC1CCO1

C-Cl: [Cl] + [CH2]C1CCO1 | 354.1
C-C: [CH2]Cl + [CH]1CCO1 | 364.1
C-H: ClC[C]1CCO1 + [H] | 384.1
C-H: ClCC1C[CH]O1 + [H] | 401.0
C-H: Cl[CH]C1CCO1 + [H] | 408.4
C-H: ClCC1[CH]CO1 + [H] | 428.1

## Fc1ccc(Cl)nc1

C-Cl: Fc1cc[c]nc1 + [Cl] | 389.1
C-H: Fc1[c]nc(Cl)cc1 + [H] | 457.5
C-H: Fc1c[c]c(Cl)nc1 + [H] | 478.7
C-H: Fc1[c]cc(Cl)nc1 + [H] | 481.9
C-F: [F] + Clc1cc[c]cn1 | 525.1